Computed conformers (gas phase, atoms numbered as in the SMILES, hydrogens last, ±0.4 kJ/mol):

**O=C(O)C[C@@H](O)/C=C/O**

conformer,shape,energy above the lowest (kJ/mol)
1,O1-C2-O3-H10 0°; O1-C2-C4-C5 41°; C2-C4-C5-O6 -63°; C4-C5-O6-H14 48°; C4-C5-C7-C8 -128°; hydrogen bond O6-H···O1 1.99 Å,0.0
2,O1-C2-O3-H10 0°; O1-C2-C4-C5 39°; C2-C4-C5-O6 67°; C4-C5-O6-H14 -179°; C4-C5-C7-C8 125°,0.1
3,O1-C2-O3-H10 1°; O1-C2-C4-C5 18°; C2-C4-C5-O6 -63°; C4-C5-O6-H14 62°; C4-C5-C7-C8 120°; hydrogen bond O6-H···O1 2.11 Å,1.5
4,O1-C2-O3-H10 1°; O1-C2-C4-C5 -58°; C2-C4-C5-O6 -58°; C4-C5-O6-H14 167°; C4-C5-C7-C8 127°,1.7
5,O1-C2-O3-H10 -1°; O1-C2-C4-C5 -21°; C2-C4-C5-O6 167°; C4-C5-O6-H14 170°; C4-C5-C7-C8 116°,2.3

**O=C(O)C[C@@H](O)/C=C\O**

conformer,shape,energy above the lowest (kJ/mol)
1,O1-C2-O3-H10 -1°; O1-C2-C4-C5 -15°; C2-C4-C5-O6 60°; C4-C5-O6-H14 -59°; C4-C5-C7-C8 -119°; hydrogen bond O6-H···O1 2.01 Å; hydrogen bond O9-H···O6 1.82 Å,0.0
2,O1-C2-O3-H10 1°; O1-C2-C4-C5 41°; C2-C4-C5-O6 -62°; C4-C5-O6-H14 48°; C4-C5-C7-C8 -150°; hydrogen bond O6-H···O1 1.95 Å; hydrogen bond O9-H···O6 1.86 Å,3.7
3,O1-C2-O3-H10 0°; O1-C2-C4-C5 133°; C2-C4-C5-O6 72°; C4-C5-O6-H14 -53°; C4-C5-C7-C8 -117°; hydrogen bond O9-H···O6 1.82 Å,11.6
4,O1-C2-O3-H10 1°; O1-C2-C4-C5 -132°; C2-C4-C5-O6 58°; C4-C5-O6-H14 -168°; C4-C5-C7-C8 -87°; hydrogen bond O9-H···O6 1.91 Å,15.4
5,O1-C2-O3-H10 0°; O1-C2-C4-C5 -15°; C2-C4-C5-O6 170°; C4-C5-O6-H14 -69°; C4-C5-C7-C8 99°; hydrogen bond O9-H···O1 1.87 Å,17.1

**FCBCc1ccco1**

conformer,shape,energy above the lowest (kJ/mol)
1,F1-C2-B3-C4 -1°; C2-B3-C4-C5 93°; B3-C4-C5-C6 -71°,0.0
2,F1-C2-B3-C4 0°; C2-B3-C4-C5 178°; B3-C4-C5-C6 120°,3.0
3,F1-C2-B3-C4 -175°; C2-B3-C4-C5 -6°; B3-C4-C5-C6 114°,4.1
4,F1-C2-B3-C4 -167°; C2-B3-C4-C5 88°; B3-C4-C5-C6 68°,7.1

**COc1ncc2c(n1)CS[C@@H](N(C)c1cnc(C(N)=O)nn1)O2**

conformer,shape,energy above the lowest (kJ/mol)
1,C1-O2-C3-N4 180°; S10-C11-N12-C13 65°; C11-N12-C14-C15 -170°; N16-C17-C18-N19 -179°; C17-C18-N19-H35 -1°,0.0
2,C1-O2-C3-N4 1°; S10-C11-N12-C13 65°; C11-N12-C14-C15 175°; N16-C17-C18-N19 -180°; C17-C18-N19-H35 179°,0.2
3,C1-O2-C3-N4 180°; S10-C11-N12-C13 64°; C11-N12-C14-C15 174°; N16-C17-C18-N19 1°; C17-C18-N19-H35 -2°,6.3
4,C1-O2-C3-N4 180°; S10-C11-N12-C13 72°; C11-N12-C14-C15 28°; N16-C17-C18-N19 179°; C17-C18-N19-H35 -179°,6.9
5,C1-O2-C3-N4 179°; S10-C11-N12-C13 -121°; C11-N12-C14-C15 -17°; N16-C17-C18-N19 -179°; C17-C18-N19-H35 -1°,7.3